**Calculated interaction energies (gas phase, molecules kept rigid in the shapes that they have in contact, zero with the same shapes far apart, machine-learned potential, ±0.1 kcal/mol)**

N#C[C@@H]1CS1 and ammonia, N, S···N:

distance (Å),interaction energy (kcal/mol)
3.49,-3.8
3.69,-5.3
3.89,-5.7
4.09,-5.4
4.29,-4.9
4.59,-4.0
4.89,-3.1
5.39,-2.0
5.89,-1.3
6.89,-0.6
7.89,-0.3
9.89,-0.1

S=CCS and dimethyl ether, COC, S···O:

distance (Å),interaction energy (kcal/mol)
2.77,-2.6
2.97,-4.1
3.17,-4.5
3.37,-4.2
3.57,-3.8
3.87,-3.0
4.17,-2.3
4.67,-1.5
5.17,-0.9
6.17,-0.4
7.17,-0.2
9.17,-0.1

O=C(Cl)C[SiH3] and hydrogen chloride, Cl, O···Cl:

distance (Å),interaction energy (kcal/mol)
2.82,-2.1
3.02,-4.9
3.22,-5.5
3.42,-5.2
3.62,-4.5
3.92,-3.4
4.22,-2.4
4.72,-1.4
5.22,-0.8
6.22,-0.3
7.22,-0.1
9.22,0.0

NC(=S)C[SiH3] and methanethiol, CS, H···S:

distance (Å),interaction energy (kcal/mol)
2.03,-4.0
2.23,-6.6
2.43,-7.2
2.63,-6.9
2.83,-6.1
3.13,-4.9
3.43,-3.7
3.93,-2.3
4.43,-1.5
5.43,-0.7
6.43,-0.3
8.43,-0.1